## Bond dissociation enthalpies, calculated (gas phase, 298.15 K, machine-learned potential, ±1.9 kJ/mol)

### CCC(=O)C1CO1

bond: radicals formed | bond dissociation enthalpy (kJ/mol)
C-C: methyl radical ([CH3]) + [CH2]C(=O)C1CO1 | 351.0
C-C: ethyl radical ([CH2]C) + O=[C]C1CO1 | 359.5
C-C: CC[C]=O + [CH]1CO1 | 371.3
C-H: [CH2]CC(=O)C1CO1 + hydrogen atom ([H]) | 425.2
C-H: C[CH]C(=O)C1CO1 + hydrogen atom ([H]) | 378.8
C-H: CCC(=O)[C]1CO1 + hydrogen atom ([H]) | 411.5
C-H: CCC(=O)C1[CH]O1 + hydrogen atom ([H]) | 434.6

### CN(C)C(=O)C1CO1

C-N: methyl radical ([CH3]) + C[N]C(=O)C1CO1 | 366.0
C-N: C[N]C + O=[C]C1CO1 | 380.6
C-C: CN(C)[C]=O + [CH]1CO1 | 370.5
C-H: [CH2]N(C)C(=O)C1CO1 + hydrogen atom ([H]) | 388.6
C-H: CN(C)C(=O)[C]1CO1 + hydrogen atom ([H]) | 414.2
C-H: CN(C)C(=O)C1[CH]O1 + hydrogen atom ([H]) | 439.0